Relaxed molecules, calculated positions (Å). Atoms in the order of the SMILES, hydrogens last

FC(F)(F)c1ccc(NC(=S)NC2CC2)cc1:

28
FC(F)(F)c1ccc(NC(=S)NC2CC2)cc1
F -4.574 1.839 2.455
C -3.677 2.679 1.922
F -3.364 3.576 2.859
F -4.312 3.342 0.943
C -2.474 1.950 1.408
C -1.199 2.470 1.578
C -0.087 1.808 1.069
C -0.260 0.606 0.386
N 0.787 -0.120 -0.205
C 2.106 -0.201 0.125
S 2.887 0.613 1.341
N 2.794 -1.086 -0.654
C 2.305 -1.681 -1.853
C 2.796 -3.055 -2.172
C 1.370 -2.865 -1.743
C -1.548 0.091 0.208
C -2.649 0.758 0.711
H -1.062 3.399 2.111
H 0.900 2.212 1.206
H 0.479 -0.809 -0.875
H 3.786 -1.069 -0.489
H 2.144 -1.007 -2.687
H 3.467 -3.506 -1.457
H 2.994 -3.287 -3.206
H 0.598 -2.968 -2.489
H 1.111 -3.188 -0.746
H -1.681 -0.845 -0.320
H -3.639 0.347 0.577

FC(F)/C=C(\c1ccccc1)C1CC1:

26
FC(F)/C=C(\c1ccccc1)C1CC1
F 2.605 -2.051 -1.792
C 2.304 -1.175 -0.791
F 3.353 -1.232 0.086
C 1.041 -1.599 -0.137
C 0.049 -0.772 0.223
C 0.163 0.705 0.139
C -0.875 1.463 -0.413
C -0.777 2.846 -0.491
C 0.352 3.496 0.001
C 1.379 2.755 0.571
C 1.285 1.369 0.641
C -1.253 -1.277 0.734
C -2.330 -1.667 -0.256
C -1.674 -2.709 0.602
H 2.278 -0.174 -1.214
H 0.946 -2.668 0.001
H -1.754 0.962 -0.793
H -1.580 3.417 -0.933
H 0.425 4.573 -0.057
H 2.252 3.253 0.969
H 2.078 0.797 1.105
H -1.612 -0.754 1.610
H -2.056 -1.650 -1.300
H -3.347 -1.379 -0.036
H -1.008 -3.402 0.115
H -2.245 -3.128 1.417

C4=C5 Z: C2 and C6 on the same side

CC/C=C(\O)CC=O:

18
CC/C=C(\O)CC=O
C -2.221 -1.054 1.384
C -1.494 -1.249 0.056
C -0.755 -0.017 -0.357
C 0.561 0.048 -0.568
O 1.349 -1.068 -0.493
C 1.258 1.309 -0.985
C 2.504 1.629 -0.206
O 3.135 0.818 0.436
H -2.918 -0.217 1.328
H -2.788 -1.944 1.657
H -1.511 -0.842 2.183
H -0.793 -2.078 0.128
H -2.222 -1.512 -0.715
H -1.323 0.895 -0.492
H 2.200 -0.790 -0.128
H 1.583 1.238 -2.031
H 0.579 2.160 -0.929
H 2.857 2.672 -0.268

C3=C4 Z: C2 and O5 on the same side